# Conformers (calculated, gas phase, atoms numbered as in the SMILES, hydrogens last, ±0.4 kJ/mol)

## COC(=O)c1cnc2c(O)sc([C@@H](C)n3cnnn3)c2c1

conformer	shape	ΔE (kJ/mol)
1	C1-O2-C3-O4 -1°; O2-C3-C5-C6 -178°; C8-C9-O10-H26 0°; S11-C12-C13-C14 -12°; C12-C13-N15-C16 -61°	0.00
2	C1-O2-C3-O4 0°; O2-C3-C5-C6 -3°; C8-C9-O10-H26 0°; S11-C12-C13-C14 -25°; C12-C13-N15-C16 -18°	1.16
3	C1-O2-C3-O4 1°; O2-C3-C5-C6 -179°; C8-C9-O10-H26 0°; S11-C12-C13-C14 113°; C12-C13-N15-C16 74°	3.11
4	C1-O2-C3-O4 -1°; O2-C3-C5-C6 -179°; C8-C9-O10-H26 1°; S11-C12-C13-C14 -33°; C12-C13-N15-C16 107°	5.60
5	C1-O2-C3-O4 0°; O2-C3-C5-C6 4°; C8-C9-O10-H26 0°; S11-C12-C13-C14 119°; C12-C13-N15-C16 19°	5.78

## COC(=O)c1cnc2cc(P(C)C)ccc2c1Br

conformer	shape	ΔE (kJ/mol)
1	C1-O2-C3-O4 -1°; O2-C3-C5-C6 -34°; C9-C10-P11-C12 -15°	0.00
2	C1-O2-C3-O4 1°; O2-C3-C5-C6 31°; C9-C10-P11-C12 -113°	0.02
3	C1-O2-C3-O4 -4°; O2-C3-C5-C6 138°; C9-C10-P11-C12 -13°	0.96
4	C1-O2-C3-O4 1°; O2-C3-C5-C6 33°; C9-C10-P11-C12 131°	2.45
5	C1-O2-C3-O4 -3°; O2-C3-C5-C6 137°; C9-C10-P11-C12 48°	4.46

## COC(=O)c1cnc2nc(CC[C@@H]3CC[C@H](C)OC3)[nH]c2c1

conformer	shape	ΔE (kJ/mol)
1	C1-O2-C3-O4 0°; O2-C3-C5-C6 -179°; N9-C10-C11-C12 -149°; C10-C11-C12-C13 -103°; C11-C12-C13-C14 178°; C12 on C13 axial; C17 on C16 equatorial; hydrogen bond N20-H···O18 1.85 Å	0.00
2	C1-O2-C3-O4 0°; O2-C3-C5-C6 0°; N9-C10-C11-C12 87°; C10-C11-C12-C13 89°; C11-C12-C13-C14 77°; C12 on C13 axial; C17 on C16 equatorial; hydrogen bond N20-H···O18 1.89 Å	8.82
3	C1-O2-C3-O4 0°; O2-C3-C5-C6 -179°; N9-C10-C11-C12 -116°; C10-C11-C12-C13 86°; C11-C12-C13-C14 -51°; C12 on C13 axial; C17 on C16 equatorial	13.87
4	C1-O2-C3-O4 0°; O2-C3-C5-C6 -180°; N9-C10-C11-C12 -29°; C10-C11-C12-C13 -64°; C11-C12-C13-C14 -62°; C12 on C13 equatorial; C17 on C16 axial	23.47

## COC(=O)c1cncc(F)c1CO

conformer	shape	ΔE (kJ/mol)
1	C1-O2-C3-O4 1°; O2-C3-C5-C6 18°; C9-C11-C12-O13 107°; C11-C12-O13-H21 74°; hydrogen bond O13-H···O4 1.97 Å	0.00
2	C1-O2-C3-O4 2°; O2-C3-C5-C6 -153°; C9-C11-C12-O13 99°; C11-C12-O13-H21 68°	10.90
3	C1-O2-C3-O4 -1°; O2-C3-C5-C6 -28°; C9-C11-C12-O13 56°; C11-C12-O13-H21 -69°	14.26
4	C1-O2-C3-O4 5°; O2-C3-C5-C6 -139°; C9-C11-C12-O13 -124°; C11-C12-O13-H21 -176°	20.59

## COC(=O)c1cncc(S(=O)(=O)c2ccccn2)c1

conformer	shape	ΔE (kJ/mol)
1	C1-O2-C3-O4 0°; O2-C3-C5-C6 -178°; C8-C9-S10-O11 21°; C9-S10-C13-C14 127°	0.00
2	C1-O2-C3-O4 0°; O2-C3-C5-C6 -179°; C8-C9-S10-O11 -160°; C9-S10-C13-C14 127°	0.57
3	C1-O2-C3-O4 0°; O2-C3-C5-C6 1°; C8-C9-S10-O11 -157°; C9-S10-C13-C14 127°	0.69
4	C1-O2-C3-O4 0°; O2-C3-C5-C6 -1°; C8-C9-S10-O11 153°; C9-S10-C13-C14 127°	1.18

## COC(=O)c1cncc2c(C=O)ccc(S(C)(=O)=O)c12

conformer	shape	ΔE (kJ/mol)
1	C1-O2-C3-O4 6°; O2-C3-C5-C6 -51°; C9-C10-C11-O12 2°; C14-C15-S16-C17 -88°	0.00
2	C1-O2-C3-O4 -6°; O2-C3-C5-C6 50°; C9-C10-C11-O12 -179°; C14-C15-S16-C17 88°	4.86